## Tautomeric equilibria (calculated, isolated molecules, 298.15 K, from a machine-learned potential, ±0.011 eV)

tautomer A: tautomer B; ΔH (A to B) (eV); ΔG (A to B) (eV); B at equilibrium (%)
- CCC=CS: CCCC=S; 0.048; 0.069; 6